Enthalpies of homolysis, calculated (isolated molecules, 298.15 K, from a machine-learned potential, ±2 kJ/mol):

**CC(=O)NC1OC1c1ccc(N)cc1**

bond	radicals formed	enthalpy of homolysis (kJ/mol)
C-C	[CH3] + Nc1ccc(C2OC2N[C]=O)cc1	372.0
N-H	CC(=O)NC1OC1c1ccc([NH])cc1 + [H]	382.2
C-N	C[C]=O + [NH]C1OC1c1ccc(N)cc1	386.1
C-H	CC(=O)NC1O[C]1c1ccc(N)cc1 + [H]	402.4
C-H	[CH2]C(=O)NC1OC1c1ccc(N)cc1 + [H]	411.7
C-H	CC(=O)N[C]1OC1c1ccc(N)cc1 + [H]	428.5
C-N	CC([NH])=O + Nc1ccc(C2[CH]O2)cc1	434.0
N-H	CC(=O)[N]C1OC1c1ccc(N)cc1 + [H]	438.4
C-N	CC(=O)NC1OC1c1cc[c]cc1 + [NH2]	438.7
C-C	CC(=O)NC1[CH]O1 + Nc1cc[c]cc1	464.9
C-H	CC(=O)NC1OC1c1[c]cc(N)cc1 + [H]	472.3
C-H	CC(=O)NC1OC1c1c[c]c(N)cc1 + [H]	474.1

**CC(=O)OC1NC(=O)C1C1CC1**

bond	radicals formed	enthalpy of homolysis (kJ/mol)
C-O	CC([O])=O + O=C1N[CH]C1C1CC1	390.8
C-H	CC(=O)OC1NC(=O)[C]1C1CC1 + [H]	398.7
C-C	[CH3] + O=[C]OC1NC(=O)C1C1CC1	400.2
C-O	C[C]=O + [O]C1NC(=O)C1C1CC1	409.5
C-H	[CH2]C(=O)OC1NC(=O)C1C1CC1 + [H]	412.3
C-H	CC(=O)O[C]1NC(=O)C1C1CC1 + [H]	422.4
C-C	CC(=O)OC1[CH]C(=O)N1 + [CH]1CC1	425.8
C-H	CC(=O)OC1NC(=O)C1[C]1CC1 + [H]	441.6
C-H	CC(=O)OC1NC(=O)C1C1[CH]C1 + [H]	456.7
N-H	CC(=O)OC1[N]C(=O)C1C1CC1 + [H]	469.5

**COC1CC(S(C)(=O)=O)OC1=O**

bond	radicals formed	enthalpy of homolysis (kJ/mol)
C-S	COC1C[CH]OC1=O + C[S](=O)=O	289.5
C-S	COC1CC([S](=O)=O)OC1=O + [CH3]	306.4
C-O	C[O] + CS(=O)(=O)C1C[CH]C(=O)O1	333.0
C-O	[CH3] + CS(=O)(=O)C1CC([O])C(=O)O1	360.9
C-H	CO[C]1CC(S(C)(=O)=O)OC1=O + [H]	360.9
C-H	[CH2]OC1CC(S(C)(=O)=O)OC1=O + [H]	409.1
C-H	COC1C[C](S(C)(=O)=O)OC1=O + [H]	416.6
C-H	COC1[CH]C(S(C)(=O)=O)OC1=O + [H]	421.3
C-H	[CH2]S(=O)(=O)C1CC(OC)C(=O)O1 + [H]	439.1

**c1nnc2c[nH]cc2n1**

bond	radicals formed	enthalpy of homolysis (kJ/mol)
N-H	C1=c2ncnnc2=C[N]1 + [H]	354.0
C-H	[c]1nnc2c[nH]cc2n1 + [H]	460.2
C-H	[c]1[nH]cc2nncnc12 + [H]	502.5
C-H	[c]1[nH]cc2ncnnc12 + [H]	502.7